**Enthalpies of isomers, computed (gas phase, 298.15 K)**

**C18H25N3O3 (±1 kcal/mol)**

| isomer | enthalpy above the lowest of these (kcal/mol) |
| --- | --- |
| COC(=O)[C@H]1CC[C@H]2CC[C@H](NC(=O)c3ccnc(CN)c3)C[C@@H]21 | 0.0 |
| O=C(O)[C@H](/N=C/n1cccn1)O[C@@H]1CC[C@@H](/C=C/C2CCC2)CC1 | 66.3 |
| C#Cc1cnc([C@H](O)[C@H]2CC[C@@H](OC)C2)nc1N(C(C)=O)C(C)C | 57.7 |

**C14H28BO4P (±0.3 kcal/mol)**

| isomer | enthalpy above the lowest of these (kcal/mol) |
| --- | --- |
| C[P@](CB(O)O)[C@@H]1CCC[C@H](OCC2CCOCC2)C1 | 0.0 |
| C[P@](CB(O)O)[C@H]1CCC[C@H](OCC2CCOCC2)C1 | 3.1 |
| C[P@](CB(O)O)[C@@H]1CCC[C@@H](OCC2CCOCC2)C1 | 2.0 |
| C[P@](CB(O)O)[C@H]1CCC[C@@H](OCC2CCOCC2)C1 | 7.1 |

**C11H17BN2O4S2 (±0.3 kcal/mol)**

| isomer | enthalpy above the lowest of these (kcal/mol) |
| --- | --- |
| CS[C@H]1Cc2nnsc2C[C@H]1O[C@@H]1CC[C@@H](B(O)O)O1 | 1.8 |
| CS[C@H]1Cc2nnsc2C[C@H]1O[C@H]1CC[C@H](B(O)O)O1 | 0.0 |
| CS[C@H]1Cc2nnsc2C[C@@H]1O[C@H]1CC[C@H](B(O)O)O1 | 0.0 |
| CS[C@H]1Cc2nnsc2C[C@H]1O[C@@H]1CC[C@H](B(O)O)O1 | 0.1 |

**C7H9NO5 (±0.2 kcal/mol)**

| isomer | enthalpy above the lowest of these (kcal/mol) |
| --- | --- |
| CC(=O)C[C@H]1C(=O)OC[C@@H]1[N+](=O)[O-] | 0.5 |
| CC(=O)C[C@H]1C(=O)OC[C@H]1[N+](=O)[O-] | 0.0 |

**C10H16N4O2 (±0.3 kcal/mol)**

| isomer | enthalpy above the lowest of these (kcal/mol) |
| --- | --- |
| C[C@H]1CCCC[C@H]1NC(=O)Nc1cnno1 | 0.8 |
| C[C@H]1CCCC[C@@H]1NC(=O)Nc1cnno1 | 0.0 |

**C13H17NO (±0.7 kcal/mol)**

| isomer | enthalpy above the lowest of these (kcal/mol) |
| --- | --- |
| C=C(C)COC(=N)CCc1ccccc1 | 20.4 |
| CO/C(CC1CC1)=N/Cc1ccccc1 | 38.9 |
| C=CCNC(=O)c1cccc(C(C)C)c1 | 5.2 |
| C=C[C@H](C)C(=O)NCCc1ccccc1 | 4.9 |
| CC(C)(C)c1ccc2c(CO)c[nH]c2c1 | 0.0 |